## Computed heats of reaction (gas phase, 298.15 K, machine-learned potential, ±0.6 kcal/mol)

{"reaction": "CCC1CCCCC1=O + methylamine, CN ⇌ CCC1CCCCC1=NC + water, O", "type": "imine formation with methylamine", "reaction_enthalpy_kcal_per_mol": 0.4, "delta_g_kcal_per_mol": 1.6}
{"reaction": "O=C(S)CCl + methane, C ⇌ CC(=O)S + chloromethane, CCl", "type": "exchange of groups with methane", "reaction_enthalpy_kcal_per_mol": -0.1, "delta_g_kcal_per_mol": -1.9}
{"reaction": "CC(=N)S(C)=O + chlorine, ClCl ⇌ CC(=N)S(=O)CCl + hydrogen chloride, Cl", "type": "chlorination of a saturated carbon", "reaction_enthalpy_kcal_per_mol": -24.0, "delta_g_kcal_per_mol": -23.4}
{"reaction": "toluene, Cc1ccccc1 + chlorine, ClCl ⇌ Cc1cccc(Cl)c1 + hydrogen chloride, Cl", "type": "chlorination of the aromatic ring", "reaction_enthalpy_kcal_per_mol": -29.7, "delta_g_kcal_per_mol": -29.3}
{"reaction": "CC(O)=NO + chlorine, ClCl ⇌ ON=C(O)CCl + hydrogen chloride, Cl", "type": "chlorination of a saturated carbon", "reaction_enthalpy_kcal_per_mol": -23.8, "delta_g_kcal_per_mol": -23.4}
{"reaction": "FC(F)C1COOC1 + methane, C ⇌ CC1COOC1 + FCF", "type": "exchange of groups with methane", "reaction_enthalpy_kcal_per_mol": 8.2, "delta_g_kcal_per_mol": 6.5}
{"reaction": "OCc1ccsn1 + chlorine, ClCl ⇌ OC(Cl)c1ccsn1 + hydrogen chloride, Cl", "type": "chlorination of a saturated carbon", "reaction_enthalpy_kcal_per_mol": -32.7, "delta_g_kcal_per_mol": -31.7}
{"reaction": "O=C(F)CC(F)(F)F + chlorine, ClCl ⇌ O=C(F)C(Cl)C(F)(F)F + hydrogen chloride, Cl", "type": "chlorination of a saturated carbon", "reaction_enthalpy_kcal_per_mol": -19.6, "delta_g_kcal_per_mol": -19.0}
{"reaction": "O=C(O)CC=CO + 1,3-butadiene, C=CC=C ⇌ O=C(O)CC1CC=CCC1O", "type": "Diels-Alder reaction with 1,3-butadiene", "reaction_enthalpy_kcal_per_mol": -37.9, "delta_g_kcal_per_mol": -22.9}
{"reaction": "COOC(=O)CC1CC1 + methane, C ⇌ methylcyclopropane, CC1CC1 + COOC(C)=O", "type": "exchange of groups with methane", "reaction_enthalpy_kcal_per_mol": 2.5, "delta_g_kcal_per_mol": -0.1}
{"reaction": "CS(=O)(=O)C1COO1 + chlorine, ClCl ⇌ CS(=O)(=O)C1OOC1Cl + hydrogen chloride, Cl", "type": "chlorination of a saturated carbon", "reaction_enthalpy_kcal_per_mol": -29.5, "delta_g_kcal_per_mol": -29.0}
{"reaction": "C#CC=COCF + methane, C ⇌ propyne, C#CC + C=COCF", "type": "exchange of groups with methane", "reaction_enthalpy_kcal_per_mol": 4.6, "delta_g_kcal_per_mol": 3.6}